# Computed electron affinities of radicals (gas phase, 298.15 K, ±0.4 kcal/mol)

radical,anion,electron affinity (kcal/mol)
O=C(O)[C](O)S,O=C(O)[C-](O)S,38.9
O=C(O)C(O)[S],O=C(O)C(O)[S-],71.5
[O]C(S)C(=O)O,O=C(O)C([O-])S,85.0